## Calculated conformers (isolated molecules, atoms numbered as in the SMILES, hydrogens last, ±0.4 kJ/mol)

### O=C(Oc1cccnc1)N1CC[C@H]2S[C@H]3CCC[C@@H]3CC[C@@H]21

conformer	shape	relative energy (kJ/mol)
1	O1-C2-O3-C4 -4°; C2-O3-C4-C5 -53°; O1-C2-N10-C11 -165°	0.0
2	O1-C2-O3-C4 4°; C2-O3-C4-C5 -125°; O1-C2-N10-C11 -169°	1.1
3	O1-C2-O3-C4 6°; C2-O3-C4-C5 -122°; O1-C2-N10-C11 10°	1.5
4	O1-C2-O3-C4 1°; C2-O3-C4-C5 -52°; O1-C2-N10-C11 15°	1.6
5	O1-C2-O3-C4 3°; C2-O3-C4-C5 -121°; O1-C2-N10-C11 -163°	2.1

### O=C(Oc1cccnc1O)[C@H]1SCN[C@H]2CCNCC[C@@H]21

conformer	shape	relative energy (kJ/mol)
1	O1-C2-O3-C4 -3°; C2-O3-C4-C5 109°; N8-C9-O10-H25 -1°; O1-C2-C11-S12 -79°; C2 on C11 equatorial; C16 on C15 equatorial; C20 on C21 equatorial	0.0
2	O1-C2-O3-C4 7°; C2-O3-C4-C5 -111°; N8-C9-O10-H25 2°; O1-C2-C11-S12 -79°; C2 on C11 equatorial; C16 on C15 equatorial; C20 on C21 equatorial	4.3
3	O1-C2-O3-C4 -6°; C2-O3-C4-C5 112°; N8-C9-O10-H25 -1°; O1-C2-C11-S12 111°; C2 on C11 equatorial; C16 on C15 equatorial; C20 on C21 equatorial	4.7
4	O1-C2-O3-C4 4°; C2-O3-C4-C5 -54°; N8-C9-O10-H25 1°; O1-C2-C11-S12 -71°; C2 on C11 equatorial; C16 on C15 equatorial; C20 on C21 equatorial	8.8
5	O1-C2-O3-C4 7°; C2-O3-C4-C5 -108°; N8-C9-O10-H25 2°; O1-C2-C11-S12 127°	9.8

### O=C(Oc1cccnc1O)[C@H]1SCN[C@@H]2CCNCC[C@@H]21

conformer	shape	relative energy (kJ/mol)
1	O1-C2-O3-C4 -5°; C2-O3-C4-C5 110°; N8-C9-O10-H25 -1°; O1-C2-C11-S12 -75°; C2 on C11 axial; C16 on C15 equatorial; C20 on C21 axial	0.0
2	O1-C2-O3-C4 -16°; C2-O3-C4-C5 77°; N8-C9-O10-H25 -178°; O1-C2-C11-S12 136°; C2 on C11 axial; C16 on C15 equatorial; C20 on C21 axial; hydrogen bond N14-H···N18 2.28 Å	12.1
3	O1-C2-O3-C4 2°; C2-O3-C4-C5 -76°; N8-C9-O10-H25 0°; O1-C2-C11-S12 116°; C2 on C11 equatorial; C16 on C15 axial; C20 on C21 equatorial	17.8
4	O1-C2-O3-C4 9°; C2-O3-C4-C5 -114°; N8-C9-O10-H25 1°; O1-C2-C11-S12 -92°; C2 on C11 equatorial; C16 on C15 axial; C20 on C21 equatorial	18.0
5	O1-C2-O3-C4 -3°; C2-O3-C4-C5 109°; N8-C9-O10-H25 -1°; O1-C2-C11-S12 -82°; C2 on C11 axial; C16 on C15 equatorial; C20 on C21 axial	22.0

### O=C(Oc1cccnn1)[C@]12CCOC[C@H]1COCO2

conformer	shape	relative energy (kJ/mol)
1	O1-C2-O3-C4 12°; C2-O3-C4-C5 -99°; O1-C2-C10-C11 97°; C2 on C10 equatorial; O19 on C10 axial; C16 on C15 equatorial; C2 on C10 axial; C11 on C10 equatorial; C14 on C15 axial	0.0
2	O1-C2-O3-C4 -9°; C2-O3-C4-C5 99°; O1-C2-C10-C11 -103°; C2 on C10 equatorial; O19 on C10 axial; C16 on C15 equatorial; C2 on C10 axial; C11 on C10 equatorial; C14 on C15 axial	2.1
3	O1-C2-O3-C4 -2°; C2-O3-C4-C5 74°; O1-C2-C10-C11 102°; C2 on C10 equatorial; O19 on C10 axial; C16 on C15 equatorial; C2 on C10 axial; C11 on C10 equatorial; C14 on C15 axial	2.8
4	O1-C2-O3-C4 9°; C2-O3-C4-C5 -91°; O1-C2-C10-C11 -99°; C2 on C10 equatorial; O19 on C10 axial; C16 on C15 equatorial; C2 on C10 axial; C11 on C10 equatorial; C14 on C15 axial	4.5